Computed conformers (gas phase, atoms numbered as in the SMILES, hydrogens last, ±0.4 kJ/mol):

C=C(C)[C@@H]1CCC=C[C@H]1S

conformer: shape | relative energy (kJ/mol)
1: C1-C2-C4-C5 -120°; C8-C9-S10-H24 177° | 0.0
2: C1-C2-C4-C5 -106°; C8-C9-S10-H24 65° | 2.0
3: C1-C2-C4-C5 62°; C8-C9-S10-H24 -65° | 8.3

CN(c1cc(C(N)=O)c[nH]1)[C@@H]1CC[C@@H]2[C@H](CCN2CCO)C1

1: C1-N2-C3-C4 50°; C4-C5-C6-N7 170°; C5-C6-N7-H27 -170°; C1-N2-C11-C12 -65°; C17-N18-C19-C20 -73°; N2 on C11 equatorial; N18 on C14 equatorial; C16 on C15 equatorial; hydrogen bond O21-H···N18 2.19 Å | 0.0
2: C1-N2-C3-C4 59°; C4-C5-C6-N7 3°; C5-C6-N7-H27 170°; C1-N2-C11-C12 178°; C17-N18-C19-C20 -148°; N2 on C11 equatorial; N18 on C14 equatorial; C16 on C15 equatorial; hydrogen bond O21-H···N18 2.20 Å | 5.2
3: C1-N2-C3-C4 48°; C4-C5-C6-N7 -170°; C5-C6-N7-H27 26°; C1-N2-C11-C12 -66°; C17-N18-C19-C20 -149°; N2 on C11 equatorial; N18 on C14 equatorial; C16 on C15 equatorial; hydrogen bond O21-H···N18 2.20 Å | 5.4
4: C1-N2-C3-C4 61°; C4-C5-C6-N7 169°; C5-C6-N7-H27 -170°; C1-N2-C11-C12 177°; C17-N18-C19-C20 -148°; N2 on C11 equatorial; N18 on C14 equatorial; C16 on C15 equatorial; hydrogen bond O21-H···N18 2.20 Å | 7.8
5: C1-N2-C3-C4 12°; C4-C5-C6-N7 2°; C5-C6-N7-H27 170°; C1-N2-C11-C12 71°; C17-N18-C19-C20 -70°; N2 on C11 equatorial; N18 on C14 equatorial; C16 on C15 equatorial | 13.6

CN(c1cc(C(N)=O)c[nH]1)[C@@H]1CC[C@H]2[C@@H](CCN2CCO)C1

1: C1-N2-C3-C4 -63°; C4-C5-C6-N7 5°; C5-C6-N7-H27 20°; C1-N2-C11-C12 -57°; C17-N18-C19-C20 69°; N2 on C11 axial; N18 on C14 equatorial; C16 on C15 equatorial | 0.0
2: C1-N2-C3-C4 65°; C4-C5-C6-N7 -4°; C5-C6-N7-H27 -170°; C1-N2-C11-C12 176°; C17-N18-C19-C20 73°; N2 on C11 axial; N18 on C14 equatorial; C16 on C15 equatorial | 1.5
3: C1-N2-C3-C4 61°; C4-C5-C6-N7 3°; C5-C6-N7-H27 19°; C1-N2-C11-C12 -69°; C17-N18-C19-C20 73°; hydrogen bond O21-H···N18 2.21 Å | 6.4
4: C1-N2-C3-C4 -14°; C4-C5-C6-N7 8°; C5-C6-N7-H27 21°; C1-N2-C11-C12 51°; C17-N18-C19-C20 72°; hydrogen bond O21-H···N18 2.22 Å | 6.8
5: C1-N2-C3-C4 -109°; C4-C5-C6-N7 6°; C5-C6-N7-H27 170°; C1-N2-C11-C12 -179°; C17-N18-C19-C20 146°; N2 on C11 axial; N18 on C14 equatorial; C16 on C15 equatorial | 10.6